Proton affinities, calculated (gas phase, 298.15 K, ±2 kJ/mol)

N#Cc1ccc(C2CC2C2CO2)cc1:

| ion formed | atom | proton affinity (kJ/mol) |
| --- | --- | --- |
| [NH+]#Cc1ccc(C2CC2C2CO2)cc1 | N | 839 |
| N#Cc1ccc(C2CC2C2C[OH+]2)cc1 | O | 811 |

N#Cc1ccc(C2CC2CO)cc1:

| ion formed | atom | proton affinity (kJ/mol) |
| --- | --- | --- |
| [NH+]#Cc1ccc(C2CC2CO)cc1 | N | 837 |
| N#Cc1ccc(C2CC2C[OH2+])cc1 | O | 802 |

carbamoylcyclopropane (NC(=O)C1CC1):

| ion formed | atom | proton affinity (kJ/mol) |
| --- | --- | --- |
| NC(=[OH+])C1CC1 | O | 880 |

NC(=O)C1CC1C(=O)O:

| ion formed | atom | proton affinity (kJ/mol) |
| --- | --- | --- |
| NC(=[OH+])C1CC1C(=O)O | O | 909 |

NC(=O)C1CC1C(F)(F)F:

| ion formed | atom | proton affinity (kJ/mol) |
| --- | --- | --- |
| NC(=[OH+])C1CC1C(F)(F)F | O | 843 |

NC1CC1C(=O)O:

| ion formed | atom | proton affinity (kJ/mol) |
| --- | --- | --- |
| [NH3+]C1CC1C(=O)O | N | 920 |